## Calculated geometry (gas phase, Å, at the energy minimum)

22
C6H15N
H 0.3391 1.3304 1.7752
H -1.7473 -1.6269 -0.5786
H -2.3079 0.7655 0.1489
C 0.4738 -0.0378 0.0837
C -0.3492 -1.1058 0.8254
H -1.3099 2.1709 0.5003
N -1.0777 -2.0828 0.0269
H -1.0697 -0.6092 1.4777
C 1.5935 -0.7037 -0.7127
H 1.1962 -1.3480 -1.4985
H -0.7325 0.1028 -1.6893
H 2.2209 0.0486 -1.1933
H 0.3281 -1.6550 1.4839
H -2.1333 2.0412 -1.0463
H 1.6691 1.6782 0.6666
H 1.7749 0.3122 1.7784
H 0.2490 1.5095 -1.3763
H -0.4486 -2.6022 -0.5698
C -1.6011 1.4737 -0.2839
C -0.3940 0.7697 -0.8916
C 1.0969 0.8767 1.1364
H 2.2296 -1.3078 -0.0631
SMILES: CCC(C)(C)CN